# Bond dissociation enthalpy by substituent, computed (isolated molecules, 298.15 K, ±0.02 eV)

substituent	molecule	product	bond dissociation enthalpy (eV)
cyanomethyl	N#CCNC(CN)C(=O)O	N#CCNC([C]=O)CN + [OH]	4.720
methoxymethyl	COCNC(CN)C(=O)O	COCNC([C]=O)CN + [OH]	4.720
cyano	N#CNC(CN)C(=O)O	N#CNC([C]=O)CN + [OH]	4.839
isopropyl	CC(C)NC(CN)C(=O)O	CC(C)NC([C]=O)CN + [OH]	4.784
tert-butyl	CC(C)(C)NC(CN)C(=O)O	CC(C)(C)NC([C]=O)CN + [OH]	4.810
H	NCC(N)C(=O)O	NCC(N)[C]=O + [OH]	4.775